Conformers, computed (isolated molecules, atoms numbered as in the SMILES, hydrogens last, from a machine-learned potential, ±0.1 kcal/mol)

C#CCC(=O)CC(=O)S:

conformer: shape, relative energy (kcal/mol)
1: C2-C3-C4-O5 149°; C3-C4-C6-C7 -54°; C4-C6-C7-O8 -19°; C6-C7-S9-H15 176°, 0.00
2: C2-C3-C4-O5 148°; C3-C4-C6-C7 -57°; C4-C6-C7-O8 -11°; C6-C7-S9-H15 -2°, 1.07
3: C2-C3-C4-O5 146°; C3-C4-C6-C7 -60°; C4-C6-C7-O8 -5°; C6-C7-S9-H15 -2°, 1.08

c1ccc(SCc2nnns2)cc1:

1: C3-C4-S5-C6 -61°; C4-S5-C6-C7 -64°; S5-C6-C7-N8 -102°, 0.00
2: C3-C4-S5-C6 -111°; C4-S5-C6-C7 60°; S5-C6-C7-N8 -133°, 0.05
3: C3-C4-S5-C6 67°; C4-S5-C6-C7 60°; S5-C6-C7-N8 -137°, 0.05
4: C3-C4-S5-C6 -109°; C4-S5-C6-C7 57°; S5-C6-C7-N8 -124°, 0.05
5: C3-C4-S5-C6 -120°; C4-S5-C6-C7 60°; S5-C6-C7-N8 -142°, 0.06

COC(=O)c1nc2ccc(C#N)cc2[nH]1:

1: C1-O2-C3-O4 0°; O2-C3-C5-N6 0°, 0.00
2: C1-O2-C3-O4 0°; O2-C3-C5-N6 -180°, 2.02
3: C1-O2-C3-O4 -179°; O2-C3-C5-N6 1°, 5.71

C=CCCCC(Cl)Cl:

1: C1-C2-C3-C4 -123°; C2-C3-C4-C5 57°; C3-C4-C5-C6 56°; C4-C5-C6-Cl7 59°, 0.00
2: C1-C2-C3-C4 -118°; C2-C3-C4-C5 66°; C3-C4-C5-C6 -177°; C4-C5-C6-Cl7 174°, 0.27
3: C1-C2-C3-C4 -119°; C2-C3-C4-C5 64°; C3-C4-C5-C6 176°; C4-C5-C6-Cl7 64°, 0.33
4: C1-C2-C3-C4 -118°; C2-C3-C4-C5 -179°; C3-C4-C5-C6 -176°; C4-C5-C6-Cl7 173°, 0.44
5: C1-C2-C3-C4 -118°; C2-C3-C4-C5 175°; C3-C4-C5-C6 59°; C4-C5-C6-Cl7 -178°, 0.70

OB(O)[C@H]1CCC[C@H](/C=N\c2ccc3ncccc3c2)C1:

1: H22-O1-B2-O3 -2°; O1-B2-O3-H23 -2°; O1-B2-C4-C5 25°; C7-C8-C9-N10 146°; C9-N10-C11-C12 101°; B2 on C4 axial; C9 on C8 equatorial, 0.00
2: H22-O1-B2-O3 0°; O1-B2-O3-H23 178°; O1-B2-C4-C5 -156°; C7-C8-C9-N10 130°; C9-N10-C11-C12 -110°, 2.86
3: H22-O1-B2-O3 180°; O1-B2-O3-H23 -180°; O1-B2-C4-C5 -116°; C7-C8-C9-N10 132°; C9-N10-C11-C12 -100°; B2 on C4 equatorial; C9 on C8 axial, 2.90
4: H22-O1-B2-O3 1°; O1-B2-O3-H23 -1°; O1-B2-C4-C5 -142°; C7-C8-C9-N10 129°; C9-N10-C11-C12 -112°, 6.37

COC(=O)c1cc(CNc2ccccc2/C=N/O)cc(C(F)F)c1:

1: C1-O2-C3-O4 1°; O2-C3-C5-C6 -173°; C6-C7-C8-N9 -25°; C7-C8-N9-C10 159°; C8-N9-C10-C11 25°; hydrogen bond N9-H···N17 1.87 Å; hydrogen bond O18-H···O4 2.07 Å, 0.00
2: C1-O2-C3-O4 0°; O2-C3-C5-C6 2°; C6-C7-C8-N9 -161°; C7-C8-N9-C10 72°; C8-N9-C10-C11 -1°; hydrogen bond N9-H···N17 1.93 Å, 0.81
3: C1-O2-C3-O4 -1°; O2-C3-C5-C6 -2°; C6-C7-C8-N9 -15°; C7-C8-N9-C10 -71°; C8-N9-C10-C11 -1°; hydrogen bond N9-H···N17 1.93 Å, 0.86
4: C1-O2-C3-O4 0°; O2-C3-C5-C6 -1°; C6-C7-C8-N9 -17°; C7-C8-N9-C10 -73°; C8-N9-C10-C11 4°; hydrogen bond N9-H···N17 1.94 Å, 0.87
5: C1-O2-C3-O4 0°; O2-C3-C5-C6 179°; C6-C7-C8-N9 22°; C7-C8-N9-C10 70°; C8-N9-C10-C11 2°; hydrogen bond N9-H···N17 1.93 Å, 1.10